Enthalpies of isomers, computed (isolated molecules, 298.15 K)

C10H16N2O (±1 kJ/mol):

isomer                              enthalpy above the lowest of these (kJ/mol)
C=C[C@@H]1CC[C@@H](C(=C)C(N)=O)NC1  0.0
C=C[C@@H]1CC[C@H](C(=C)C(N)=O)NC1   0.8

C7H9FO2 (±0.8 kJ/mol):

isomer                      enthalpy above the lowest of these (kJ/mol)
O=C[C@@H]1C[C@@H](F)CCC1=O  0.0
O=C[C@@H]1C[C@H](F)CCC1=O   4.9

C4H8N2O2 (±1.5 kJ/mol):

isomer                   enthalpy above the lowest of these (kJ/mol)
NC(=O)CCC(N)=O           0.0
CC(=O)O[C@@H]1N[C@@H]1N  205.3
CC(=O)[C@@H](CN)N=O      368.6

C7H11FS2 (±0.8 kJ/mol):

isomer                         enthalpy above the lowest of these (kJ/mol)
F[C@@H]1CSCC[C@@H]2CS[C@H]21   0.0
F[C@@H]1CSCC[C@H]2CS[C@@H]21   6.2
F[C@@H]1CSCC[C@H]2CS[C@H]21    8.2
F[C@@H]1CSCC[C@@H]2CS[C@@H]21  12.8

C13H19NO2Si (±1.1 kJ/mol):

isomer                            enthalpy above the lowest of these (kJ/mol)
C[Si](C)(C)CC(=O)O/N=C\Cc1ccccc1  0.0
C[Si](C)(C)CC(=O)O/N=C/Cc1ccccc1  0.3

C16H24 (±1.1 kJ/mol):

isomer                              enthalpy above the lowest of these (kJ/mol)
CC(C)(C)[C@@H]1CCCC[C@H]1c1ccccc1   0.0
CC(C)(C)[C@@H]1CCCC[C@@H]1c1ccccc1  10.5

C5H6N4O2S (±2 kJ/mol):

isomer                       enthalpy above the lowest of these (kJ/mol)
CC(=O)Nc1nc(C(N)=O)ns1       0.0
CC(=O)Nc1nsc(C(N)=O)n1       5.6
Cc1c(S)nnc([N+](=O)[O-])c1N  454.8
O/N=C/c1cc(OCS)nnn1          477.0

C16H11F2N3O (±4 kJ/mol):

isomer                               enthalpy above the lowest of these (kJ/mol)
O=C(Nc1cccc(C(F)F)c1)c1cc2cnccc2cn1  0.0
O=C(Cc1ccccc1C(F)F)c1cccc2nnncc12    234.4